**Bond strengths of C#CCCCCCBr, computed (isolated molecules, 298.15 K, ±0.02 eV)**

bond  radicals formed                     bond dissociation enthalpy (eV)
C-C   [C]#C + [CH2]CCCCBr                 5.427
C-C   C#C[CH2] + [CH2]CCCBr               3.396
C-C   C#CC[CH2] + [CH2]CCBr               3.912
C-C   C#CCC[CH2] + [CH2]CBr               3.782
C-C   C#CCCC[CH2] + [CH2]Br               3.889
C-Br  C#CCCCC[CH2] + bromine atom, [Br]   3.090
C-H   [C]#CCCCCCBr + hydrogen atom, [H]   5.777
C-H   C#C[CH]CCCCBr + hydrogen atom, [H]  3.834
C-H   C#CC[CH]CCCBr + hydrogen atom, [H]  4.316
C-H   C#CCC[CH]CCBr + hydrogen atom, [H]  4.318
C-H   C#CCCC[CH]CBr + hydrogen atom, [H]  4.156
C-H   C#CCCCC[CH]Br + hydrogen atom, [H]  4.277